Conformers (calculated, isolated molecules, atoms numbered as in the SMILES, hydrogens last, from a machine-learned potential, ±0.4 kJ/mol)

CSC/C=C\c1cccc(N(C)C)c1:

| conformer | shape | ΔE (kJ/mol) |
| --- | --- | --- |
| 1 | C1-S2-C3-C4 67°; S2-C3-C4-C5 -110°; C4-C5-C6-C7 130°; C9-C10-N11-C12 -17° | 0.0 |
| 2 | C1-S2-C3-C4 67°; S2-C3-C4-C5 -110°; C4-C5-C6-C7 -51°; C9-C10-N11-C12 19° | 0.3 |
| 3 | C1-S2-C3-C4 67°; S2-C3-C4-C5 -112°; C4-C5-C6-C7 -49°; C9-C10-N11-C12 18° | 0.3 |
| 4 | C1-S2-C3-C4 -59°; S2-C3-C4-C5 -99°; C4-C5-C6-C7 -140°; C9-C10-N11-C12 163° | 0.8 |

CSC/C=C\c1cccc(N)c1:

| conformer | shape | ΔE (kJ/mol) |
| --- | --- | --- |
| 1 | C1-S2-C3-C4 68°; S2-C3-C4-C5 -110°; C4-C5-C6-C7 130°; C9-C10-N11-H23 27° | 0.0 |
| 2 | C1-S2-C3-C4 67°; S2-C3-C4-C5 -110°; C4-C5-C6-C7 -50°; C9-C10-N11-H23 27° | 0.3 |
| 3 | C1-S2-C3-C4 -174°; S2-C3-C4-C5 -104°; C4-C5-C6-C7 -140°; C9-C10-N11-H23 29° | 1.8 |
| 4 | C1-S2-C3-C4 -60°; S2-C3-C4-C5 -100°; C4-C5-C6-C7 -139°; C9-C10-N11-H23 27° | 3.2 |
| 5 | C1-S2-C3-C4 63°; S2-C3-C4-C5 -124°; C4-C5-C6-C7 -139°; C9-C10-N11-H23 155° | 4.5 |

CSC/C=C/c1cccc(NC(C)=O)c1:

| conformer | shape | ΔE (kJ/mol) |
| --- | --- | --- |
| 1 | C1-S2-C3-C4 67°; S2-C3-C4-C5 -112°; C4-C5-C6-C7 3°; C9-C10-N11-C12 177°; C10-N11-C12-C13 -178° | 0.0 |
| 2 | C1-S2-C3-C4 67°; S2-C3-C4-C5 -112°; C4-C5-C6-C7 167°; C9-C10-N11-C12 -1°; C10-N11-C12-C13 -176° | 0.7 |
| 3 | C1-S2-C3-C4 -66°; S2-C3-C4-C5 111°; C4-C5-C6-C7 6°; C9-C10-N11-C12 -1°; C10-N11-C12-C13 -176° | 1.1 |
| 4 | C1-S2-C3-C4 -167°; S2-C3-C4-C5 -112°; C4-C5-C6-C7 175°; C9-C10-N11-C12 -174°; C10-N11-C12-C13 177° | 7.2 |
| 5 | C1-S2-C3-C4 70°; S2-C3-C4-C5 114°; C4-C5-C6-C7 -162°; C9-C10-N11-C12 3°; C10-N11-C12-C13 177° | 9.5 |

CSC/C=C\c1cccc(NC(C)=O)c1:

| conformer | shape | ΔE (kJ/mol) |
| --- | --- | --- |
| 1 | C1-S2-C3-C4 -66°; S2-C3-C4-C5 125°; C4-C5-C6-C7 140°; C9-C10-N11-C12 -173°; C10-N11-C12-C13 178° | 0.0 |
| 2 | C1-S2-C3-C4 -68°; S2-C3-C4-C5 110°; C4-C5-C6-C7 -138°; C9-C10-N11-C12 164°; C10-N11-C12-C13 -180° | 1.0 |
| 3 | C1-S2-C3-C4 -172°; S2-C3-C4-C5 -103°; C4-C5-C6-C7 -142°; C9-C10-N11-C12 1°; C10-N11-C12-C13 -179° | 1.3 |
| 4 | C1-S2-C3-C4 67°; S2-C3-C4-C5 -110°; C4-C5-C6-C7 130°; C9-C10-N11-C12 -4°; C10-N11-C12-C13 178° | 2.7 |
| 5 | C1-S2-C3-C4 68°; S2-C3-C4-C5 -110°; C4-C5-C6-C7 -50°; C9-C10-N11-C12 3°; C10-N11-C12-C13 176° | 3.0 |

CSC/C=C/c1cccc(SC)c1:

| conformer | shape | ΔE (kJ/mol) |
| --- | --- | --- |
| 1 | C1-S2-C3-C4 67°; S2-C3-C4-C5 -112°; C4-C5-C6-C7 175°; C9-C10-S11-C12 -177° | 0.0 |
| 2 | C1-S2-C3-C4 66°; S2-C3-C4-C5 -111°; C4-C5-C6-C7 -1°; C9-C10-S11-C12 -1° | 0.4 |
| 3 | C1-S2-C3-C4 -66°; S2-C3-C4-C5 115°; C4-C5-C6-C7 17°; C9-C10-S11-C12 -1° | 0.6 |
| 4 | C1-S2-C3-C4 65°; S2-C3-C4-C5 -113°; C4-C5-C6-C7 -176°; C9-C10-S11-C12 2° | 1.2 |

CSc1cccc(/C=C/CC2CC2)c1:

| conformer | shape | ΔE (kJ/mol) |
| --- | --- | --- |
| 1 | C1-S2-C3-C4 1°; C6-C7-C8-C9 -15°; C8-C9-C10-C11 120°; C9-C10-C11-C12 82° | 0.0 |
| 2 | C1-S2-C3-C4 179°; C6-C7-C8-C9 -16°; C8-C9-C10-C11 -121°; C9-C10-C11-C12 -151° | 0.2 |
| 3 | C1-S2-C3-C4 2°; C6-C7-C8-C9 -163°; C8-C9-C10-C11 -118°; C9-C10-C11-C12 -152° | 0.4 |
| 4 | C1-S2-C3-C4 179°; C6-C7-C8-C9 -168°; C8-C9-C10-C11 119°; C9-C10-C11-C12 -151° | 1.0 |
| 5 | C1-S2-C3-C4 -2°; C6-C7-C8-C9 -158°; C8-C9-C10-C11 5°; C9-C10-C11-C12 -153° | 1.1 |